Computed bond dissociation enthalpy by substituent (isolated molecules, 298.15 K, ±0.6 kcal/mol)

| substituent | molecule | product | bond dissociation enthalpy (kcal/mol) |
| --- | --- | --- | --- |
| tert-butyl | CC(C)(C)c1ccc([Si](C)(C)C)cc1 | CC(C)(C)c1c[c]c([Si](C)(C)C)cc1 + [H] | 110.3 |
| H | C[Si](C)(C)c1ccccc1 (trimethylsilylbenzene) | C[Si](C)(C)c1[c]cccc1 + [H] | 110.6 |
| trifluoromethyl | C[Si](C)(C)c1ccc(C(F)(F)F)cc1 | C[Si](C)(C)c1[c]cc(C(F)(F)F)cc1 + [H] | 111.2 |
| hydroxy | C[Si](C)(C)c1ccc(O)cc1 | C[Si](C)(C)c1[c]cc(O)cc1 + [H] | 110.7 |
| phenyl | C[Si](C)(C)c1ccc(-c2ccccc2)cc1 | C[Si](C)(C)c1[c]cc(-c2ccccc2)cc1 + [H] | 110.9 |
| isopropenyl | C=C(C)c1ccc([Si](C)(C)C)cc1 | C=C(C)c1c[c]c([Si](C)(C)C)cc1 + [H] | 110.8 |
| propynyl | CC#Cc1ccc([Si](C)(C)C)cc1 | CC#Cc1c[c]c([Si](C)(C)C)cc1 + [H] | 110.7 |
| trifluoromethoxy | C[Si](C)(C)c1ccc(OC(F)(F)F)cc1 | C[Si](C)(C)c1[c]cc(OC(F)(F)F)cc1 + [H] | 111.0 |